Isomers (calculated, isolated molecules, 298.15 K, machine-learned potential, ±0.2 kcal/mol)

**C13H22O**

| isomer | enthalpy above the lowest of these (kcal/mol) |
| --- | --- |
| C1CC[C@H]2C[C@H]3CCO[C@@H]3C[C@H]2CC1 | 2.9 |
| C1CC[C@H]2C[C@H]3CCO[C@H]3C[C@H]2CC1 | 1.5 |
| C1CC[C@H]2C[C@H]3CCO[C@H]3C[C@@H]2CC1 | 0.0 |
| C1CC[C@H]2C[C@H]3OCC[C@@H]3C[C@H]2CC1 | 2.8 |

**C12H10ClN**

| isomer | enthalpy above the lowest of these (kcal/mol) |
| --- | --- |
| N#C/C=C(/c1ccc(Cl)cc1)C1CC1 | 0.0 |
| N#C/C=C(\c1ccc(Cl)cc1)C1CC1 | 0.9 |

**C6H12O**

| isomer | enthalpy above the lowest of these (kcal/mol) |
| --- | --- |
| CC[C@H]1C[C@@H]1CO | 0.0 |
| CC[C@H]1C[C@H]1CO | 1.6 |

**C13H16O2**

| isomer | enthalpy above the lowest of these (kcal/mol) |
| --- | --- |
| O=C(O)[C@@H]1CC[C@@H](c2ccccc2)CC1 | 0.0 |
| O=C(O)[C@@H]1CC[C@H](c2ccccc2)CC1 | 0.4 |